# Deprotonation enthalpies, computed (gas phase, 298.15 K, ±2 kJ/mol)

## CC(C)C1COC(=O)C1

| ion formed | atom | deprotonation enthalpy (kJ/mol) |
| --- | --- | --- |
| CC(C)C1[CH-]C(=O)OC1 | C | 1536.4 |

## CP(C)c1ccc(OCCO)nc1NN

| ion formed | atom | deprotonation enthalpy (kJ/mol) |
| --- | --- | --- |
| CP(C)c1ccc(OCCO)nc1[N-]N | N | 1439.1 |
| CP(C)c1ccc(OCCO)nc1N[NH-] | N | 1547.8 |
| CP(C)c1ccc(OCC[O-])nc1NN | O | 1553.4 |

## Nc1csc2c1NCCC2

| ion formed | atom | deprotonation enthalpy (kJ/mol) |
| --- | --- | --- |
| Nc1csc2c1[N-]CCC2 | N | 1527.3 |
| [NH-]c1csc2c1NCCC2 | N | 1533.5 |

## NCc1csc(F)n1

| ion formed | atom | deprotonation enthalpy (kJ/mol) |
| --- | --- | --- |
| [NH-]Cc1csc(F)n1 | N | 1629.4 |

## CN(C)CC=CC(=O)CC(F)(F)F

| ion formed | atom | deprotonation enthalpy (kJ/mol) |
| --- | --- | --- |
| CN(C)CC=CC(=O)[CH-]C(F)(F)F | C | 1445.2 |

## O=C(CO)c1cccc(O)c1

| ion formed | atom | deprotonation enthalpy (kJ/mol) |
| --- | --- | --- |
| O=C(CO)c1cccc([O-])c1 | O | 1412.4 |
| O=C([CH-]O)c1cccc(O)c1 | C | 1472.9 |
| O=C(C[O-])c1cccc(O)c1 | O | 1519.4 |

## COC(=O)N1CCC(c2ccccc2)CC1=O

| ion formed | atom | deprotonation enthalpy (kJ/mol) |
| --- | --- | --- |
| COC(=O)N1CCC(c2ccccc2)[CH-]C1=O | C | 1497.6 |

## COC(=O)CNCOC(C)=O

| ion formed | atom | deprotonation enthalpy (kJ/mol) |
| --- | --- | --- |
| [CH2-]C(=O)OCNCC(=O)OC | C | 1529.9 |
| COC(=O)[CH-]NCOC(C)=O | C | 1530.6 |

## NS(=O)(=O)c1nncs1

| ion formed | atom | deprotonation enthalpy (kJ/mol) |
| --- | --- | --- |
| [NH-]S(=O)(=O)c1nncs1 | N | 1386.5 |